Interaction energies of [F-] and C1CCOC1, F···C (computed, isolated molecules, molecules kept rigid in the shapes that they have in contact, zero with the same shapes far apart, from a machine-learned potential, ±0.004 eV)

distance (Å),energy (eV)
2.54,-0.593
2.74,-0.726
2.94,-0.759
3.14,-0.737
3.34,-0.688
3.64,-0.594
3.94,-0.499
4.44,-0.366
4.94,-0.270
5.94,-0.156
6.94,-0.094
8.94,-0.041